Computed positions (Å), relaxed molecules. Atoms in the order of the SMILES, hydrogens last

C/C(=C/C(F)(F)F)C(N)=O

atom x y z
C1 -1.998 -0.588 -0.480
C2 -0.585 -0.167 -0.227
C3 0.442 -0.991 -0.450
C4 1.889 -0.654 -0.290
F5 2.286 -0.723 1.001
F6 2.201 0.569 -0.719
F7 2.645 -1.523 -0.965
C8 -0.450 1.269 0.208
N9 0.217 1.487 1.366
O10 -0.995 2.149 -0.430
H11 -2.588 -0.509 0.432
H12 -2.444 0.084 -1.212
H13 -2.044 -1.610 -0.847
H14 0.265 -2.000 -0.797
H15 0.771 0.766 1.788
H16 0.392 2.443 1.623

Bonds of each atom but hydrogen, with their lengths:
C1: C2 1.496, H11 1.089, H12 1.089, H13 1.087
C2: C1 1.496, C3 1.335, C8 1.507
C3: C2 1.335, C4 1.494, H14 1.082
C4: C3 1.494, F5 1.352, F6 1.333, F7 1.335
F5: C4 1.352
F6: C4 1.333
F7: C4 1.335
C8: C2 1.507, N9 1.354, O10 1.216
N9: C8 1.354, H15 1.002, H16 1.005
O10: C8 1.216

OB(O)[C@H]1CC[C@@H]([SiH3])CC1

atom x y z
O1 -1.181 1.593 2.811
B2 -1.600 0.554 2.025
O3 -2.920 0.216 2.086
C4 -0.657 -0.270 1.065
C5 -1.242 -0.353 -0.353
C6 -0.374 -1.211 -1.269
C7 1.079 -0.717 -1.321
Si8 1.299 0.859 -2.325
C9 1.656 -0.622 0.098
C10 0.787 0.235 1.015
H11 -0.247 1.777 2.713
H12 -3.402 0.773 2.701
H13 -0.637 -1.297 1.459
H14 -1.327 0.657 -0.767
H15 -2.254 -0.756 -0.310
H16 -0.803 -1.243 -2.274
H17 -0.381 -2.238 -0.890
H18 1.670 -1.455 -1.877
H19 0.560 2.018 -1.782
H20 0.828 0.625 -3.707
H21 2.734 1.214 -2.360
H22 2.677 -0.235 0.073
H23 1.711 -1.630 0.522
H24 0.797 1.272 0.657
H25 1.227 0.240 2.017

Bonds of each atom but hydrogen, with their lengths:
O1: B2 1.369, H11 0.957
B2: O1 1.369, O3 1.364, C4 1.578
O3: B2 1.364, H12 0.960
C4: B2 1.578, C5 1.536, C10 1.531, H13 1.100
C5: C4 1.536, C6 1.526, H14 1.095, H15 1.090
C6: C5 1.526, C7 1.536, H16 1.093, H17 1.095
C7: C6 1.536, Si8 1.882, C9 1.535, H18 1.097
Si8: C7 1.882, H19 1.478, H20 1.479, H21 1.479
C9: C7 1.535, C10 1.527, H22 1.092, H23 1.095
C10: C4 1.531, C9 1.527, H24 1.097, H25 1.094

C[C@@H]1COC(=O)[C@@H]1O

atom x y z
C1 -0.585 -1.210 0.967
C2 0.068 0.152 0.799
C3 -0.929 1.213 0.329
O4 -1.011 1.068 -1.110
C5 0.086 0.425 -1.545
O6 0.262 0.079 -2.679
C7 1.032 0.186 -0.383
O8 1.800 -0.965 -0.569
H9 -1.103 -1.511 0.055
H10 -1.312 -1.181 1.777
H11 0.160 -1.968 1.190
H12 0.552 0.464 1.722
H13 -1.932 1.067 0.721
H14 -0.594 2.227 0.549
H15 1.669 1.076 -0.303
H16 1.832 -1.123 -1.520

Bonds of each atom but hydrogen, with their lengths:
C1: C2 1.520, H9 1.091, H10 1.089, H11 1.086
C2: C1 1.520, C3 1.530, C7 1.526, H12 1.088
C3: C2 1.530, O4 1.449, H13 1.087, H14 1.090
O4: C3 1.449, C5 1.344
C5: O4 1.344, O6 1.199, C7 1.517
O6: C5 1.199
C7: C2 1.526, C5 1.517, O8 1.396, H15 1.097
O8: C7 1.396, H16 0.965

O=CC[C@@H](CCl)c1ccccc1

atom x y z
O1 1.509 1.176 -2.242
C2 1.009 2.043 -1.569
C3 0.781 1.939 -0.086
C4 1.025 0.539 0.462
C5 1.131 0.533 1.981
Cl6 2.525 1.499 2.555
C7 -0.058 -0.430 0.041
C8 0.252 -1.533 -0.753
C9 -0.734 -2.436 -1.131
C10 -2.049 -2.248 -0.720
C11 -2.371 -1.150 0.071
C12 -1.382 -0.248 0.447
H13 0.705 3.001 -2.027
H14 1.455 2.662 0.386
H15 -0.233 2.285 0.131
H16 1.972 0.181 0.058
H17 1.283 -0.478 2.349
H18 0.248 0.955 2.453
H19 1.271 -1.670 -1.090
H20 -0.477 -3.282 -1.753
H21 -2.817 -2.947 -1.015
H22 -3.391 -0.994 0.394
H23 -1.650 0.604 1.060

Bonds of each atom but hydrogen, with their lengths:
O1: C2 1.206
C2: O1 1.206, C3 1.504, H13 1.105
C3: C2 1.504, C4 1.523, H14 1.095, H15 1.093
C4: C3 1.523, C5 1.523, C7 1.513, H16 1.090
C5: C4 1.523, Cl6 1.790, H17 1.087, H18 1.087
Cl6: C5 1.790
C7: C4 1.513, C8 1.394, C12 1.397
C8: C7 1.394, C9 1.389, H19 1.082
C9: C8 1.389, C10 1.390, H20 1.081
C10: C9 1.390, C11 1.391, H21 1.080
C11: C10 1.391, C12 1.390, H22 1.081
C12: C7 1.397, C11 1.390, H23 1.083

C=C[C@@H](S/C=C/[N+](=O)[O-])C(C)(C)C

atom x y z
C1 -2.213 1.213 0.437
C2 -1.109 1.025 -0.286
C3 0.073 0.259 0.208
S4 0.273 -1.258 -0.816
C5 -1.214 -2.052 -0.450
C6 -1.538 -3.262 -0.913
N7 -2.816 -3.837 -0.562
O8 -3.571 -3.217 0.177
O9 -3.060 -4.937 -1.045
C10 1.404 1.049 0.214
C11 2.498 0.208 0.870
C12 1.839 1.448 -1.195
C13 1.190 2.310 1.053
H14 -3.057 1.761 0.043
H15 -2.296 0.827 1.445
H16 -1.053 1.409 -1.298
H17 -0.117 -0.081 1.229
H18 -1.928 -1.529 0.174
H19 -0.951 -3.900 -1.552
H20 3.416 0.792 0.943
H21 2.716 -0.694 0.300
H22 2.206 -0.089 1.878
H23 2.759 2.031 -1.138
H24 1.089 2.063 -1.691
H25 2.035 0.577 -1.821
H26 2.130 2.856 1.139
H27 0.850 2.058 2.058
H28 0.450 2.969 0.602

Bonds of each atom but hydrogen, with their lengths:
C1: C2 1.333, H14 1.081, H15 1.083
C2: C1 1.333, C3 1.493, H16 1.084
C3: C2 1.493, S4 1.841, C10 1.548, H17 1.093
S4: C3 1.841, C5 1.725
C5: S4 1.725, C6 1.335, H18 1.083
C6: C5 1.335, N7 1.445, H19 1.077
N7: C6 1.445, O8 1.225, O9 1.226
O8: N7 1.225
O9: N7 1.226
C10: C3 1.548, C11 1.528, C12 1.528, C13 1.530
C11: C10 1.528, H20 1.090, H21 1.089, H22 1.091
C12: C10 1.528, H23 1.091, H24 1.089, H25 1.090
C13: C10 1.530, H26 1.090, H27 1.090, H28 1.089

O=C(O)CC1=CCC[C@@H]1c1cccs1

atom x y z
O1 -2.756 -0.092 -0.329
C2 -2.415 0.427 0.700
O3 -3.137 1.401 1.294
C4 -1.177 0.110 1.499
C5 -0.307 -0.915 0.857
C6 0.038 -2.102 1.360
C7 0.907 -2.884 0.414
C8 1.374 -1.806 -0.577
C9 0.285 -0.717 -0.529
C10 0.750 0.679 -0.796
C11 0.174 1.605 -1.622
C12 0.827 2.870 -1.590
C13 1.886 2.885 -0.730
S14 2.096 1.367 0.038
H15 -3.908 1.546 0.733
H16 -0.639 1.053 1.631
H17 -1.495 -0.209 2.492
H18 -0.303 -2.485 2.313
H19 0.317 -3.659 -0.086
H20 1.738 -3.384 0.910
H21 2.314 -1.381 -0.222
H22 1.539 -2.181 -1.585
H23 -0.500 -0.926 -1.260
H24 -0.693 1.380 -2.224
H25 0.528 3.723 -2.180
H26 2.559 3.697 -0.515

Bonds of each atom but hydrogen, with their lengths:
O1: C2 1.202
C2: O1 1.202, O3 1.350, C4 1.507
O3: C2 1.350, H15 0.964
C4: C2 1.507, C5 1.490, H16 1.094, H17 1.090
C5: C4 1.490, C6 1.335, C9 1.520
C6: C5 1.335, C7 1.504, H18 1.082
C7: C6 1.504, C8 1.537, H19 1.095, H20 1.089
C8: C7 1.537, C9 1.541, H21 1.091, H22 1.088
C9: C5 1.520, C8 1.541, C10 1.495, H23 1.093
C10: C9 1.495, C11 1.368, S14 1.726
C11: C10 1.368, C12 1.424, H24 1.079
C12: C11 1.424, C13 1.364, H25 1.079
C13: C12 1.364, S14 1.714, H26 1.076
S14: C10 1.726, C13 1.714

COC(=O)c1ccc(CN)[nH]1

atom x y z
C1 2.996 -1.728 -2.336
O2 2.220 -0.659 -1.790
C3 1.305 -1.048 -0.889
O4 1.137 -2.201 -0.555
C5 0.541 0.070 -0.360
C6 0.563 1.427 -0.614
C7 -0.436 2.015 0.194
C8 -1.031 0.998 0.921
C9 -2.096 1.022 1.966
N10 -2.888 -0.205 1.896
N11 -0.429 -0.168 0.576
H12 3.673 -1.263 -3.044
H13 3.552 -2.235 -1.550
H14 2.353 -2.448 -2.837
H15 1.221 1.920 -1.308
H16 -0.697 3.058 0.248
H17 -2.675 1.943 1.851
H18 -1.636 1.054 2.955
H19 -3.471 -0.201 1.070
H20 -3.505 -0.271 2.695
H21 -0.697 -1.076 0.914

Bonds of each atom but hydrogen, with their lengths:
C1: O2 1.429, H12 1.084, H13 1.088, H14 1.088
O2: C1 1.429, C3 1.342
C3: O2 1.342, O4 1.212, C5 1.454
O4: C3 1.212
C5: C3 1.454, C6 1.381, N11 1.369
C6: C5 1.381, C7 1.413, H15 1.076
C7: C6 1.413, C8 1.385, H16 1.077
C8: C7 1.385, C9 1.492, N11 1.357
C9: C8 1.492, N10 1.462, H17 1.094, H18 1.091
N10: C9 1.462, H19 1.011, H20 1.012
N11: C5 1.369, C8 1.357, H21 1.005

ONC(=S)N[C@@H]1CO1

atom x y z
O1 1.797 -1.400 -1.343
N2 2.063 -1.018 -0.004
C3 1.023 -0.344 0.620
S4 0.979 -0.270 2.272
N5 0.162 0.251 -0.208
C6 -0.917 1.060 0.254
C7 -2.293 0.591 0.143
O8 -1.725 1.535 -0.793
H9 2.515 -0.992 -1.835
H10 2.353 -1.824 0.532
H11 0.202 0.037 -1.192
H12 -0.632 1.765 1.022
H13 -2.471 -0.394 -0.265
H14 -3.054 1.001 0.793

Bonds of each atom but hydrogen, with their lengths:
O1: N2 1.418, H9 0.961
N2: O1 1.418, C3 1.388, H10 1.010
C3: N2 1.388, S4 1.654, N5 1.335
S4: C3 1.654
N5: C3 1.335, C6 1.426, H11 1.008
C6: N5 1.426, C7 1.458, O8 1.405, H12 1.081
C7: C6 1.458, O8 1.446, H13 1.081, H14 1.082
O8: C6 1.405, C7 1.446